Computed conformers (gas phase, atoms numbered as in the SMILES, hydrogens last, machine-learned potential, ±0.004 eV)

**C[Si](C)(C)[C@H](C#N)CCl**

{"conformer": "1", "shape": "C1-Si2-C5-C6 -55°; Si2-C5-C8-Cl9 -173°", "relative_energy_ev": 0.000}
{"conformer": "2", "shape": "C1-Si2-C5-C6 -74°; Si2-C5-C8-Cl9 59°", "relative_energy_ev": 0.021}

**C[Si](C)(C)[C@H](C#N)COC(F)(F)F**

{"conformer": "1", "shape": "C1-Si2-C5-C6 169°; Si2-C5-C8-O9 53°; C5-C8-O9-C10 -175°; C8-O9-C10-F11 -180°", "relative_energy_ev": 0.000}
{"conformer": "2", "shape": "C1-Si2-C5-C6 65°; Si2-C5-C8-O9 -172°; C5-C8-O9-C10 -175°; C8-O9-C10-F11 -59°", "relative_energy_ev": 0.003}
{"conformer": "3", "shape": "C1-Si2-C5-C6 -44°; Si2-C5-C8-O9 -48°; C5-C8-O9-C10 -93°; C8-O9-C10-F11 176°", "relative_energy_ev": 0.010}
{"conformer": "4", "shape": "C1-Si2-C5-C6 -57°; Si2-C5-C8-O9 -175°; C5-C8-O9-C10 99°; C8-O9-C10-F11 -55°", "relative_energy_ev": 0.025}

**C[Si](C)(C)[C@H](C#N)Cc1ccc(Cl)cc1**

{"conformer": "1", "shape": "C1-Si2-C5-C6 55°; Si2-C5-C8-C9 55°; C5-C8-C9-C10 -110°", "relative_energy_ev": 0.000}
{"conformer": "2", "shape": "C1-Si2-C5-C6 -57°; Si2-C5-C8-C9 -173°; C5-C8-C9-C10 89°", "relative_energy_ev": 0.005}
{"conformer": "3", "shape": "C1-Si2-C5-C6 74°; Si2-C5-C8-C9 -60°; C5-C8-C9-C10 -63°", "relative_energy_ev": 0.014}

**C[Si](C)(C)[C@H](C#N)Cc1ccc(N)cc1**

{"conformer": "1", "shape": "C1-Si2-C5-C6 -64°; Si2-C5-C8-C9 55°; C5-C8-C9-C10 69°; C11-C12-N13-H30 -156°", "relative_energy_ev": 0.000}
{"conformer": "2", "shape": "C1-Si2-C5-C6 -44°; Si2-C5-C8-C9 -59°; C5-C8-C9-C10 -63°; C11-C12-N13-H30 -27°", "relative_energy_ev": 0.007}
{"conformer": "3", "shape": "C1-Si2-C5-C6 64°; Si2-C5-C8-C9 -173°; C5-C8-C9-C10 -88°; C11-C12-N13-H30 156°", "relative_energy_ev": 0.016}